Distorted molecules: calculated positions (Å) and forces (eV/Å, ±0.009); atoms in the order of the SMILES, hydrogens last

**COC(Cc1cccs1)(OC)P(C)C**

Energy above the relaxed shape: 2.148 eV

atom x y z Fx Fy Fz
C1 -1.116 1.301 -2.227 0.342 -1.344 -3.380
O2 -0.481 0.125 -1.756 1.098 0.537 -0.142
C3 0.394 0.338 -0.628 -4.298 -0.501 1.727
C4 0.670 -1.104 -0.214 5.207 2.200 1.271
C5 -0.326 -1.925 0.358 -3.505 -0.572 -1.612
C6 -0.357 -2.626 1.485 2.617 0.076 2.232
C7 -1.519 -3.343 1.720 -0.162 -2.338 3.840
C8 -2.395 -3.294 0.752 -2.763 0.750 -3.154
S9 -1.866 -2.239 -0.534 0.902 -0.065 0.889
O10 1.383 1.204 -0.803 3.358 -1.216 -3.050
C11 2.352 0.656 -1.911 1.745 0.773 5.813
P12 -0.649 1.147 0.755 0.392 0.118 1.326
C13 -0.270 2.966 0.504 -2.470 -1.507 1.015
C14 0.543 0.837 2.235 1.270 2.781 -0.755
H15 -1.914 1.523 -1.586 -1.235 0.684 0.816
H16 -1.526 0.988 -3.287 0.614 0.795 2.082
H17 -0.426 2.142 -2.380 -0.139 -0.241 0.246
H18 1.545 -0.965 0.613 -1.683 -0.644 -1.889
H19 1.110 -1.536 -1.096 0.330 -0.561 -0.304
H20 0.513 -2.644 2.191 -0.918 0.111 -0.696
H21 -1.741 -3.936 2.658 0.564 0.815 -1.194
H22 -3.423 -3.687 0.647 0.958 0.102 0.371
H23 1.819 0.349 -2.688 -2.280 -1.145 -3.278
H24 2.948 1.515 -2.065 0.623 0.641 -0.544
H25 2.996 -0.179 -1.477 -0.992 1.110 -0.483
H26 -0.920 3.324 -0.261 -0.345 0.340 -0.675
H27 -0.570 3.461 1.414 -0.065 0.164 0.412
H28 0.705 3.163 0.296 2.716 0.495 -0.614
H29 0.500 -0.192 2.594 0.100 0.320 0.012
H30 0.264 1.615 3.050 0.282 -1.540 -1.193
H31 1.635 1.188 1.868 -2.264 -1.138 0.910

**CP(C)[C@@H]1CC[C@@H](C(N)=O)CC1**

Energy above the relaxed shape: 0.244 eV

atom x y z Fx Fy Fz
C1 -2.149 2.825 -0.769 0.010 0.005 -0.009
P2 -2.443 1.024 -0.544 0.005 -0.048 -0.062
C3 -2.758 0.591 -2.303 -0.023 0.003 -0.012
C4 -0.693 0.441 -0.387 0.094 0.765 0.204
C5 -0.625 -1.086 -0.438 0.127 0.126 0.255
C6 0.802 -1.595 -0.264 -0.005 -0.021 -0.023
C7 1.417 -1.087 1.039 -0.293 0.128 -0.017
C8 2.859 -1.544 1.134 0.018 0.065 -0.003
N9 3.157 -2.353 2.186 -0.002 -0.009 0.014
O10 3.697 -1.216 0.316 0.007 -0.010 -0.013
C11 1.359 0.440 1.089 -0.249 0.792 0.003
C12 -0.069 1.034 0.916 -0.134 -5.926 0.106
H13 -1.352 3.021 -1.489 -0.003 -0.002 0.000
H14 -1.894 3.290 0.182 0.002 0.011 0.007
H15 -3.067 3.290 -1.127 -0.006 0.001 0.002
H16 -1.948 0.923 -2.956 0.000 0.001 0.010
H17 -2.886 -0.484 -2.412 -0.003 0.007 0.000
H18 -3.684 1.068 -2.622 -0.010 -0.001 -0.012
H19 -0.120 0.846 -1.232 -0.044 -0.031 -0.071
H20 -1.028 -1.454 -1.384 0.001 0.062 0.011
H21 -1.260 -1.494 0.355 -0.006 -0.019 0.013
H22 0.817 -2.687 -0.284 0.004 -0.009 -0.002
H23 1.428 -1.249 -1.090 -0.007 -0.001 0.011
H24 0.844 -1.492 1.881 0.001 -0.011 0.000
H25 4.108 -2.654 2.302 -0.008 0.001 -0.007
H26 2.478 -2.582 2.884 -0.008 0.000 0.003
H27 1.774 0.800 2.033 0.080 -0.040 0.000
H28 1.995 0.827 0.291 0.090 -0.030 0.006
H29 -0.685 0.609 1.755 0.348 0.690 -0.460
H30 -0.070 2.037 0.939 0.016 3.503 0.047

**COC(=O)CN(C=O)CC(C)(C)C**

Energy above the relaxed shape: 1.444 eV

atom x y z Fx Fy Fz
C1 3.614 -0.708 -2.961 1.315 -1.544 -2.816
O2 2.508 -1.306 -2.284 -0.159 1.679 0.560
C3 1.600 -0.346 -1.860 0.089 -2.541 0.469
O4 1.667 0.807 -2.108 0.116 0.884 -0.164
C5 0.501 -1.060 -0.992 0.686 1.903 -2.280
N6 -0.547 -0.067 -0.816 2.582 -1.450 2.866
C7 -1.451 0.108 -1.705 -2.507 -1.098 -6.036
O8 -1.471 -0.581 -2.800 -0.397 2.100 3.319
C9 -0.375 0.838 0.249 -1.023 1.324 2.209
C10 -1.008 0.421 1.652 0.228 1.675 -2.295
C11 -0.448 -0.841 2.138 1.202 -2.732 0.070
C12 -0.733 1.589 2.603 0.346 -2.135 1.183
C13 -2.458 0.257 1.417 -2.112 -1.786 3.281
H14 4.219 0.021 -2.458 -0.547 0.632 0.832
H15 3.318 -0.309 -3.982 0.106 -0.305 1.394
H16 4.373 -1.524 -3.179 -1.256 0.567 0.319
H17 0.150 -1.840 -1.639 -0.331 -0.654 0.078
H18 0.984 -1.395 -0.097 -0.255 -0.141 0.530
H19 -2.194 0.952 -1.504 0.889 -1.077 -0.241
H20 0.670 1.077 0.438 0.140 0.006 -0.413
H21 -0.922 1.765 -0.011 0.572 -0.240 0.046
H22 0.665 -0.773 2.259 -0.876 -0.164 0.055
H23 -0.666 -1.725 1.438 0.336 1.351 0.770
H24 -0.902 -1.163 3.089 0.272 0.325 -0.119
H25 0.366 1.572 2.802 -0.792 0.839 -0.259
H26 -1.211 2.509 2.305 0.391 0.368 -0.199
H27 -1.198 1.251 3.552 0.204 0.528 -0.224
H28 -2.999 -0.037 2.418 1.071 0.405 -1.496
H29 -2.766 -0.521 0.759 0.288 -0.798 -0.708
H30 -3.007 1.087 1.130 -0.579 2.079 -0.732

**O=C1CC(=O)N(c2cccs2)C(=O)N1**

Energy above the relaxed shape: 10.119 eV

atom x y z Fx Fy Fz
O1 4.195 -0.710 -0.697 -6.159 0.438 1.787
C2 2.889 -0.412 -0.384 9.601 -6.712 -0.093
C3 2.508 0.786 -0.722 -5.854 6.246 -8.605
C4 0.890 1.018 -0.689 13.934 -18.293 7.694
O5 0.235 1.759 -0.987 -13.082 17.787 -7.854
N6 0.275 -0.081 0.089 -4.111 -0.104 0.679
C7 -1.234 -0.014 0.267 7.471 1.482 2.455
C8 -2.165 -0.406 -0.541 1.586 -2.837 -8.300
C9 -3.381 -0.215 -0.158 8.022 2.964 9.317
C10 -3.283 0.684 1.305 4.538 -4.276 -7.462
S11 -1.680 0.772 1.666 -0.287 0.293 0.662
C12 0.808 -1.249 0.607 4.573 11.492 -6.772
O13 0.318 -2.127 1.006 -7.122 -11.407 6.234
N14 2.104 -1.217 0.297 6.583 -5.385 1.606
H15 2.891 1.151 -1.804 -0.741 -0.930 2.604
H16 2.670 1.516 -0.098 1.939 3.794 3.622
H17 -1.863 -0.730 -1.694 -0.781 0.466 3.268
H18 -4.235 -0.064 -0.263 -13.226 0.931 -3.642
H19 -4.066 0.844 1.825 -5.025 1.373 3.744
H20 2.678 -2.136 0.600 -1.861 2.675 -0.945

**CC(=O)O/C(CCC#N)=N/O**

Energy above the relaxed shape: 5.650 eV

atom x y z Fx Fy Fz
C1 2.392 -2.276 -0.774 -7.988 -2.324 2.032
C2 1.347 -1.347 -0.118 1.816 4.480 2.464
O3 1.592 -0.398 0.780 -1.403 -5.218 -4.341
O4 0.104 -1.468 -0.709 4.001 -0.020 0.604
C5 -0.784 -0.535 -0.204 10.850 5.395 -5.857
C6 -0.669 0.825 -0.566 4.782 5.901 1.049
C7 -0.344 1.727 0.838 -15.302 6.763 -8.332
C8 -0.400 3.334 0.589 0.346 -10.789 1.120
N9 -0.198 4.414 0.483 0.838 7.188 -0.789
N10 -1.679 -1.129 0.104 -16.140 -6.151 6.584
O11 -2.778 -0.097 0.420 -0.103 -1.918 0.307
H12 2.349 -2.147 -1.781 0.427 0.495 -2.767
H13 3.230 -2.370 -0.285 4.508 0.177 2.201
H14 1.799 -3.318 -0.581 1.510 1.960 -0.673
H15 -1.484 1.349 -1.025 -0.648 -0.576 -0.179
H16 0.304 1.086 -1.184 -2.009 -1.087 0.936
H17 -1.348 1.605 1.419 1.909 -0.056 -0.697
H18 0.318 1.389 1.293 11.151 -4.624 7.080
H19 -3.521 -0.623 0.825 1.456 0.405 -0.739

**C=C[C@H](O/C=C\S)C(F)F**

Energy above the relaxed shape: 8.388 eV

atom x y z Fx Fy Fz
C1 2.205 -1.356 -0.025 -5.943 -5.414 12.045
C2 1.891 -0.447 -0.716 -19.029 6.698 12.645
C3 0.486 0.505 -0.533 4.556 -3.559 -3.876
O4 -0.408 -0.122 0.265 0.265 3.212 2.645
C5 -0.921 0.944 1.125 -0.118 -5.135 -1.961
C6 -1.887 0.525 1.861 -3.429 0.616 7.559
S7 -2.064 -1.093 2.685 -0.013 1.278 -1.489
C8 -0.136 0.478 -1.883 -4.949 -6.867 0.525
F9 0.406 0.851 -2.931 4.610 1.957 -3.911
F10 -1.331 1.096 -1.978 -1.244 0.760 1.554
H11 2.994 -1.854 -0.047 6.716 -4.372 -0.770
H12 1.549 -1.622 1.006 1.580 0.621 -2.746
H13 2.355 -0.378 -1.354 14.108 3.926 -20.781
H14 0.970 1.431 -0.410 -0.315 1.682 1.546
H15 -0.928 1.897 0.834 0.831 3.507 -1.488
H16 -2.381 1.298 2.657 1.074 -1.522 -2.504
H17 -1.314 -1.569 1.708 0.292 -0.928 -0.088
H18 -0.472 -0.854 -2.127 1.009 3.539 1.098

**C=C/C=C(/C=C)C(=O)P(C)C**

Energy above the relaxed shape: 1.917 eV

atom x y z Fx Fy Fz
C1 -1.659 2.560 2.024 0.047 5.535 2.756
C2 -1.246 1.444 1.519 -1.712 -3.560 -2.984
C3 0.049 0.861 1.661 0.128 -1.524 -1.192
C4 0.520 -0.296 1.059 -3.247 1.603 -0.852
C5 1.828 -0.673 1.245 4.311 -1.590 0.722
C6 2.396 -1.839 0.872 -3.705 -0.777 -1.664
C7 -0.425 -1.087 0.079 1.143 1.680 1.549
O8 -1.486 -1.436 0.535 -0.636 -0.728 -0.446
P9 0.110 -1.243 -1.680 0.884 -2.235 0.378
C10 -1.503 -1.161 -2.413 -1.332 1.358 1.815
C11 0.748 0.362 -1.981 6.877 -1.539 -1.954
H12 -0.882 3.282 2.628 -1.959 -1.979 -1.324
H13 -2.693 3.039 1.931 1.628 -1.094 -0.109
H14 -1.990 0.857 0.836 1.322 1.000 1.477
H15 0.736 1.394 2.253 0.855 0.583 0.748
H16 2.568 -0.076 1.782 -0.772 0.582 0.176
H17 1.782 -2.573 0.293 0.450 0.637 0.521
H18 3.317 -2.226 1.097 2.296 -0.077 0.672
H19 -1.902 -0.136 -2.084 -0.194 -1.671 -0.446
H20 -1.468 -1.165 -3.461 0.096 -0.229 -1.412
H21 -2.055 -2.034 -2.012 -0.114 0.819 -0.309
H22 1.822 0.493 -1.451 -2.383 -0.513 -0.820
H23 0.190 1.090 -1.620 -2.719 3.678 1.071
H24 1.118 0.455 -3.076 -1.260 0.040 1.629